Enthalpies of isomers (computed, isolated molecules, 298.15 K):

**C5H9ClO3S (±0.2 kcal/mol)**

isomer,relative enthalpy (kcal/mol)
CS(=O)(=O)C[C@@H](Cl)[C@H]1CO1,0.4
CS(=O)(=O)C[C@@H](Cl)[C@@H]1CO1,0.0

**C2H4ClP (±0.14 kcal/mol)**

isomer,relative enthalpy (kcal/mol)
P/C=C/Cl,0.7
P/C=C\Cl,0.0

**C13H11NO4 (±0.3 kcal/mol)**

isomer,relative enthalpy (kcal/mol)
CC#C/C=C\C(=O)OCc1ccc([N+](=O)[O-])cc1,2.0
CC#C/C=C/C(=O)OCc1ccc([N+](=O)[O-])cc1,0.0

**C17H25BN2O3 (±0.3 kcal/mol)**

isomer,relative enthalpy (kcal/mol)
CCO[C@@]1(B(O)O)CCCC[C@@H]1[C@H](C)c1nc2ccccc2[nH]1,10.0
CCO[C@@]1(B(O)O)CCCC[C@H]1[C@H](C)c1nc2ccccc2[nH]1,8.0
CCO[C@@]1(B(O)O)CCCC[C@H]1[C@@H](C)c1nc2ccccc2[nH]1,6.5
CCO[C@@]1(B(O)O)CCCC[C@@H]1[C@@H](C)c1nc2ccccc2[nH]1,0.0